Enthalpies of homolysis of CCOc1ccc[nH]1, calculated (isolated molecules, 298.15 K, some bonds left out, machine-learned potential, ±0.5 kcal/mol)

bond	radicals formed	enthalpy of homolysis (kcal/mol)
C-O	ethyl radical ([CH2]C) + [O]c1ccc[nH]1	48.7
N-H	CCOC1=CC=C[N]1 + hydrogen atom ([H])	81.2
C-C	methyl radical ([CH3]) + [CH2]Oc1ccc[nH]1	89.5
C-H	C[CH]Oc1ccc[nH]1 + hydrogen atom ([H])	96.9
C-H	[CH2]COc1ccc[nH]1 + hydrogen atom ([H])	102.7
C-O	CC[O] + [c]1ccc[nH]1	107.3
C-H	CCOc1c[c]c[nH]1 + hydrogen atom ([H])	119.1
C-H	CCOc1[c]cc[nH]1 + hydrogen atom ([H])	120.1